Calculated bond lengths and angles (isolated molecules, atoms numbered as in the SMILES, hydrogens last)

C1CC[C@@H]2[C@@H]3CC[C@H]3CN[C@@H]2CC1:

| bond | length (Å) |
| --- | --- |
| C1-C2 | 1.531 |
| C2-C3 | 1.531 |
| C3-C4 | 1.529 |
| C4-C5 | 1.517 |
| C5-C6 | 1.545 |
| C6-C7 | 1.560 |
| C7-C8 | 1.542 |
| C8-C9 | 1.506 |
| C9-N10 | 1.469 |
| N10-C11 | 1.472 |
| C11-C12 | 1.530 |
| C12-C13 | 1.531 |
| C13-C1 | 1.529 |
| C11-C4 | 1.549 |
| C8-C5 | 1.524 |

| angle | value (degrees) |
| --- | --- |
| C2-C1-C13 | 115.5 |
| C1-C2-C3 | 115.2 |
| C2-C3-C4 | 112.9 |
| C3-C4-C5 | 114.0 |
| C3-C4-C11 | 115.5 |
| C5-C4-C11 | 103.5 |
| C4-C5-C6 | 132.6 |
| C4-C5-C8 | 113.8 |
| C6-C5-C8 | 87.6 |
| C5-C6-C7 | 86.0 |
| C6-C7-C8 | 86.5 |
| C7-C8-C9 | 131.4 |
| C7-C8-C5 | 87.4 |
| C9-C8-C5 | 110.2 |

C1CC[C@@H]2[C@H]3CC[C@@H]3CN[C@@H]2CC1:

| bond | length (Å) |
| --- | --- |
| C1-C2 | 1.523 |
| C2-C3 | 1.527 |
| C3-C4 | 1.528 |
| C4-C5 | 1.516 |
| C5-C6 | 1.545 |
| C6-C7 | 1.557 |
| C7-C8 | 1.543 |
| C8-C9 | 1.515 |
| C9-N10 | 1.476 |
| N10-C11 | 1.471 |
| C11-C12 | 1.521 |
| C12-C13 | 1.530 |
| C13-C1 | 1.525 |
| C11-C4 | 1.563 |
| C8-C5 | 1.522 |

| angle | value (degrees) |
| --- | --- |
| C2-C1-C13 | 115.0 |
| C1-C2-C3 | 115.5 |
| C2-C3-C4 | 114.8 |
| C3-C4-C5 | 111.5 |
| C3-C4-C11 | 116.3 |
| C5-C4-C11 | 104.9 |
| C4-C5-C6 | 129.3 |
| C4-C5-C8 | 112.9 |
| C6-C5-C8 | 87.8 |
| C5-C6-C7 | 86.4 |
| C6-C7-C8 | 86.6 |
| C7-C8-C9 | 129.6 |
| C7-C8-C5 | 87.7 |
| C9-C8-C5 | 111.1 |

C=C[C@@H](N/C=C/OC(C)=O)Oc1ccccc1:

| bond | length (Å) |
| --- | --- |
| C1=C2 | 1.330 |
| C2-C3 | 1.501 |
| C3-N4 | 1.440 |
| N4-C5 | 1.403 |
| C5=C6 | 1.330 |
| C6-O7 | 1.388 |
| O7-C8 | 1.354 |
| C8-C9 | 1.498 |
| C8=O10 | 1.202 |
| C3-O11 | 1.425 |
| O11-C12 | 1.365 |
| C12:C13 | 1.393 |
| C13:C14 | 1.395 |
| C14:C15 | 1.386 |
| C15:C16 | 1.393 |
| C16:C17 | 1.385 |
| C17:C12 | 1.395 |

| angle | value (degrees) |
| --- | --- |
| C1-C2-C3 | 125.0 |
| C2-C3-N4 | 110.6 |
| C2-C3-O11 | 107.5 |
| N4-C3-O11 | 113.7 |
| C3-N4-C5 | 116.2 |
| N4-C5-C6 | 123.6 |
| C5-C6-O7 | 118.2 |
| C6-O7-C8 | 116.8 |
| O7-C8-C9 | 110.3 |
| O7-C8-O10 | 123.9 |
| C9-C8-O10 | 125.8 |
| C3-O11-C12 | 117.9 |
| O11-C12-C13 | 124.7 |
| O11-C12-C17 | 115.4 |

C=C[C@@H](N/C=C\OC(C)=O)Oc1ccccc1:

| bond | length (Å) |
| --- | --- |
| C1=C2 | 1.330 |
| C2-C3 | 1.498 |
| C3-N4 | 1.440 |
| N4-C5 | 1.398 |
| C5=C6 | 1.331 |
| C6-O7 | 1.393 |
| O7-C8 | 1.358 |
| C8-C9 | 1.497 |
| C8=O10 | 1.201 |
| C3-O11 | 1.433 |
| O11-C12 | 1.376 |
| C12:C13 | 1.392 |
| C13:C14 | 1.391 |
| C14:C15 | 1.391 |
| C15:C16 | 1.392 |
| C16:C17 | 1.391 |
| C17:C12 | 1.390 |

| angle | value (degrees) |
| --- | --- |
| C1-C2-C3 | 124.8 |
| C2-C3-N4 | 111.2 |
| C2-C3-O11 | 108.0 |
| N4-C3-O11 | 113.1 |
| C3-N4-C5 | 116.7 |
| N4-C5-C6 | 123.7 |
| C5-C6-O7 | 117.9 |
| C6-O7-C8 | 116.3 |
| O7-C8-C9 | 110.4 |
| O7-C8-O10 | 123.4 |
| C9-C8-O10 | 126.2 |
| C3-O11-C12 | 114.1 |
| O11-C12-C13 | 121.3 |
| O11-C12-C17 | 118.2 |

O=C(/C=C\Cc1ccccc1)OCS:

| bond | length (Å) |
| --- | --- |
| O1=C2 | 1.209 |
| C2-C3 | 1.474 |
| C3=C4 | 1.339 |
| C4-C5 | 1.499 |
| C5-C6 | 1.512 |
| C6:C7 | 1.396 |
| C7:C8 | 1.389 |
| C8:C9 | 1.392 |
| C9:C10 | 1.389 |
| C10:C11 | 1.392 |
| C2-O12 | 1.351 |
| O12-C13 | 1.427 |
| C13-S14 | 1.799 |
| C11:C6 | 1.392 |

| angle | value (degrees) |
| --- | --- |
| O1-C2-C3 | 127.5 |
| O1-C2-O12 | 122.6 |
| C3-C2-O12 | 109.9 |
| C2-C3-C4 | 125.1 |
| C3-C4-C5 | 128.2 |
| C4-C5-C6 | 110.2 |
| C5-C6-C7 | 119.8 |
| C5-C6-C11 | 121.2 |
| C7-C6-C11 | 119.0 |
| C6-C7-C8 | 120.5 |
| C7-C8-C9 | 120.2 |
| C8-C9-C10 | 119.7 |
| C9-C10-C11 | 120.0 |
| C10-C11-C6 | 120.6 |

COC(=O)[C@@]1(CNCCO)CCCC[C@@H]1CCO:

| bond | length (Å) |
| --- | --- |
| C1-O2 | 1.432 |
| O2-C3 | 1.342 |
| C3=O4 | 1.209 |
| C3-C5 | 1.519 |
| C5-C6 | 1.536 |
| C6-N7 | 1.456 |
| N7-C8 | 1.456 |
| C8-C9 | 1.514 |
| C9-O10 | 1.420 |
| C5-C11 | 1.549 |
| C11-C12 | 1.525 |
| C12-C13 | 1.524 |
| C13-C14 | 1.525 |
| C14-C15 | 1.530 |
| C15-C16 | 1.531 |
| C16-C17 | 1.519 |
| C17-O18 | 1.420 |
| C15-C5 | 1.548 |

| angle | value (degrees) |
| --- | --- |
| C1-O2-C3 | 114.5 |
| O2-C3-O4 | 122.3 |
| O2-C3-C5 | 112.6 |
| O4-C3-C5 | 125.0 |
| C3-C5-C6 | 108.6 |
| C3-C5-C11 | 105.4 |
| C3-C5-C15 | 111.2 |
| C6-C5-C11 | 108.5 |
| C6-C5-C15 | 114.7 |
| C11-C5-C15 | 108.0 |
| C5-C6-N7 | 114.1 |
| C6-N7-C8 | 111.8 |
| N7-C8-C9 | 110.2 |
| C8-C9-O10 | 112.2 |